## Conformers (calculated, isolated molecules, atoms numbered as in the SMILES, hydrogens last, from a machine-learned potential, ±0.4 kJ/mol)

### O=CCC(=O)[C@@H](O)C1CCC1

conformer: shape | relative energy (kJ/mol)
1: O1-C2-C3-C4 137°; C2-C3-C4-O5 46°; C3-C4-C6-O7 175°; C4-C6-O7-H16 3°; C4-C6-C8-C9 -178°; hydrogen bond O7-H···O5 2.00 Å | 0.0
2: O1-C2-C3-C4 -24°; C2-C3-C4-O5 -99°; C3-C4-C6-O7 -22°; C4-C6-O7-H16 -58°; C4-C6-C8-C9 170°; hydrogen bond O7-H···O1 2.06 Å | 0.1
3: O1-C2-C3-C4 135°; C2-C3-C4-O5 45°; C3-C4-C6-O7 175°; C4-C6-O7-H16 2°; C4-C6-C8-C9 -70°; hydrogen bond O7-H···O5 2.00 Å | 0.3
4: O1-C2-C3-C4 2°; C2-C3-C4-O5 117°; C3-C4-C6-O7 -174°; C4-C6-O7-H16 -8°; C4-C6-C8-C9 -177°; hydrogen bond O7-H···O5 1.99 Å | 1.3
5: O1-C2-C3-C4 -27°; C2-C3-C4-O5 -100°; C3-C4-C6-O7 -18°; C4-C6-O7-H16 -58°; C4-C6-C8-C9 62°; hydrogen bond O7-H···O1 2.02 Å | 2.7

### O=C(COC(F)(F)F)C[C@@H](O)CCl

1: O1-C2-C3-O4 171°; C2-C3-O4-C5 -98°; C3-O4-C5-F6 54°; O1-C2-C9-C10 -1°; C2-C9-C10-O11 61°; hydrogen bond O11-H···O1 2.14 Å | 0.0
2: O1-C2-C3-O4 161°; C2-C3-O4-C5 -92°; C3-O4-C5-F6 -66°; O1-C2-C9-C10 16°; C2-C9-C10-O11 -62°; hydrogen bond O11-H···O1 2.09 Å | 1.2
3: O1-C2-C3-O4 -167°; C2-C3-O4-C5 -167°; C3-O4-C5-F6 -57°; O1-C2-C9-C10 -3°; C2-C9-C10-O11 167° | 2.8
4: O1-C2-C3-O4 166°; C2-C3-O4-C5 168°; C3-O4-C5-F6 177°; O1-C2-C9-C10 -4°; C2-C9-C10-O11 61°; hydrogen bond O11-H···O1 2.12 Å | 3.7
5: O1-C2-C3-O4 0°; C2-C3-O4-C5 177°; C3-O4-C5-F6 179°; O1-C2-C9-C10 -79°; C2-C9-C10-O11 -57° | 6.0

### O=C(O)C1(C[C@@H](/C=N/O)[C@@H]2CC[C@@H]2/C=N/O)CCCCC1

1: O1-C2-O3-H22 0°; O1-C2-C4-C5 97°; C2-C4-C5-C6 -176°; C4-C5-C6-C7 83°; C5-C6-C7-N8 -128°; C2 on C4 axial; C5 on C4 equatorial | 0.0
2: O1-C2-O3-H22 1°; O1-C2-C4-C5 -32°; C2-C4-C5-C6 -75°; C4-C5-C6-C7 58°; C5-C6-C7-N8 -118° | 1.5
3: O1-C2-O3-H22 -1°; O1-C2-C4-C5 139°; C2-C4-C5-C6 -70°; C4-C5-C6-C7 68°; C5-C6-C7-N8 -113° | 3.3
4: O1-C2-O3-H22 -1°; O1-C2-C4-C5 100°; C2-C4-C5-C6 -173°; C4-C5-C6-C7 95°; C5-C6-C7-N8 -127°; C2 on C4 axial; C5 on C4 equatorial | 5.4
5: O1-C2-O3-H22 3°; O1-C2-C4-C5 -71°; C2-C4-C5-C6 -77°; C4-C5-C6-C7 65°; C5-C6-C7-N8 58° | 14.8

### O=C(O)C1(C[C@@H](/C=N/O)[C@H]2CC[C@@H]2/C=N\O)CCCCC1

1: O1-C2-O3-H22 1°; O1-C2-C4-C5 -37°; C2-C4-C5-C6 -75°; C4-C5-C6-C7 60°; C5-C6-C7-N8 -119°; C2 on C4 equatorial; C5 on C4 axial | 0.0
2: O1-C2-O3-H22 6°; O1-C2-C4-C5 -119°; C2-C4-C5-C6 75°; C4-C5-C6-C7 177°; C5-C6-C7-N8 -124°; C2 on C4 axial; C5 on C4 equatorial | 4.0
3: O1-C2-O3-H22 -4°; O1-C2-C4-C5 92°; C2-C4-C5-C6 -50°; C4-C5-C6-C7 81°; C5-C6-C7-N8 36°; C2 on C4 equatorial; C5 on C4 axial | 10.0
4: O1-C2-O3-H22 0°; O1-C2-C4-C5 81°; C2-C4-C5-C6 67°; C4-C5-C6-C7 82°; C5-C6-C7-N8 31°; C2 on C4 axial; C5 on C4 equatorial | 13.6
5: O1-C2-O3-H22 3°; O1-C2-C4-C5 -94°; C2-C4-C5-C6 -60°; C4-C5-C6-C7 82°; C5-C6-C7-N8 27°; C2 on C4 equatorial; C5 on C4 axial | 16.6

### COC(=O)[C@@]12CNCN[C@@H]1[C@@H](NN)C[C@@H](F)NS2

1: C1-O2-C3-O4 3°; O2-C3-C5-C6 29°; C10-C11-N12-N13 -170°; C11-N12-N13-H31 -91°; C3 on C5 axial; S18 on C5 equatorial; C11 on C10 axial | 0.0
2: C1-O2-C3-O4 3°; O2-C3-C5-C6 32°; C10-C11-N12-N13 56°; C11-N12-N13-H31 91°; C3 on C5 axial; S18 on C5 equatorial; C11 on C10 axial | 2.5
3: C1-O2-C3-O4 2°; O2-C3-C5-C6 31°; C10-C11-N12-N13 -172°; C11-N12-N13-H31 -155°; C3 on C5 axial; S18 on C5 equatorial; C11 on C10 axial | 3.9
4: C1-O2-C3-O4 -3°; O2-C3-C5-C6 55°; C10-C11-N12-N13 70°; C11-N12-N13-H31 88° | 5.6

### COC(=O)[C@@]12CNCN[C@@H]1[C@@H](NN)C[C@H](F)NS2

1: C1-O2-C3-O4 -4°; O2-C3-C5-C6 37°; C10-C11-N12-N13 -161°; C11-N12-N13-H31 -153°; C3 on C5 axial; S18 on C5 equatorial; C11 on C10 axial; hydrogen bond N12-H···N9 2.28 Å | 0.0
2: C1-O2-C3-O4 3°; O2-C3-C5-C6 -167°; C10-C11-N12-N13 -160°; C11-N12-N13-H31 31°; C3 on C5 axial; S18 on C5 equatorial; C11 on C10 axial; hydrogen bond N12-H···N9 2.25 Å | 3.7
3: C1-O2-C3-O4 1°; O2-C3-C5-C6 -84°; C10-C11-N12-N13 -157°; C11-N12-N13-H31 -90°; C3 on C5 equatorial; S18 on C5 axial; C11 on C10 equatorial; hydrogen bond N17-H···O4 2.24 Å | 17.1
4: C1-O2-C3-O4 1°; O2-C3-C5-C6 79°; C10-C11-N12-N13 -161°; C11-N12-N13-H31 82°; C3 on C5 equatorial; S18 on C5 axial; C11 on C10 equatorial | 21.8